One bond to hydrogen stretched or pressed: calculated positions (Å) and forces (eV/Å, ±0.009); atoms in the order of the SMILES, hydrogens last

| molecule | bond | relaxed length (Å) | length (Å) | force on H, away from its neighbour (eV/Å) | energy above the relaxed shape (eV) |
| --- | --- | --- | --- | --- | --- |
| C=C[C@H](F)O/C=C/P(C)C | C3–H14 | 1.09 | 0.95 | 6.26 | 0.36 |
| COc1ccc(-c2ccc([N+](=O)[O-])cc2)[nH]1 | C4–H20 | 1.08 | 1.18 | -2.91 | 0.17 |
| O=C(Cc1ccco1)OCCCO | C3–H15 | 1.09 | 1.00 | 3.78 | 0.15 |
| C/N=C(/CN)CF | N5–H13 | 1.02 | 0.89 | 7.97 | 0.42 |

## C=C[C@H](F)O/C=C/P(C)C

22
positions, forces
C -1.18 4.13 0.76 0.02 0.01 0.05
C -1.36 3.31 -0.27 -0.10 0.01 -0.15
C -0.70 1.98 -0.34 -3.10 1.38 -4.86
F 0.20 1.97 -1.39 0.07 0.03 -0.16
O -1.68 1.02 -0.58 -0.17 -0.05 -0.09
C -1.32 -0.29 -0.42 0.01 0.00 0.02
C -0.09 -0.78 -0.24 -0.02 -0.01 0.00
P 0.11 -2.56 -0.01 -0.01 0.01 0.01
C 1.45 -2.88 -1.23 0.02 -0.01 0.03
C 1.14 -2.55 1.52 0.00 -0.02 -0.02
H -0.55 3.85 1.60 -0.01 0.01 0.00
H -1.66 5.10 0.80 0.01 -0.02 0.00
H -1.99 3.57 -1.11 0.01 0.01 0.02
H -0.21 1.77 0.45 3.25 -1.39 5.17
H -2.19 -0.92 -0.46 0.01 0.01 0.00
H 0.78 -0.14 -0.25 0.01 0.02 0.00
H 1.04 -2.80 -2.24 -0.01 0.00 -0.03
H 1.82 -3.89 -1.09 0.00 0.01 0.00
H 2.27 -2.18 -1.12 0.01 0.00 0.00
H 0.53 -2.23 2.36 0.00 0.00 0.01
H 2.00 -1.89 1.43 0.00 0.01 0.00
H 1.49 -3.56 1.72 0.00 0.00 0.00

## COc1ccc(-c2ccc([N+](=O)[O-])cc2)[nH]1

26
positions, forces
C -3.59 -0.54 3.51 0.01 -0.01 0.02
O -2.33 -0.94 2.97 -0.01 0.02 -0.01
C -1.97 -0.25 1.88 -0.11 0.00 0.08
C -2.56 0.77 1.16 -2.37 1.24 0.52
C -1.67 1.06 0.09 -0.06 0.08 -0.05
C -0.58 0.22 0.19 -0.02 -0.04 0.05
C 0.61 0.12 -0.64 0.04 -0.01 0.01
C 1.76 -0.53 -0.18 -0.03 0.01 0.01
C 2.90 -0.62 -0.97 0.02 -0.02 0.03
C 2.87 -0.05 -2.24 0.03 0.00 -0.02
N 4.06 -0.14 -3.08 -0.02 0.00 0.02
O 4.01 0.36 -4.19 0.00 0.01 -0.02
O 5.04 -0.71 -2.62 0.01 -0.01 0.00
C 1.75 0.61 -2.72 -0.04 0.01 0.01
C 0.62 0.68 -1.92 0.02 0.00 -0.02
N -0.78 -0.56 1.31 0.02 0.03 -0.04
H -3.76 -1.17 4.37 0.00 0.00 -0.01
H -4.38 -0.69 2.77 0.00 0.00 0.00
H -3.56 0.50 3.81 0.00 -0.01 0.00
H -3.59 1.29 1.40 2.54 -1.30 -0.58
H -1.81 1.82 -0.66 0.00 0.00 0.01
H 1.80 -0.94 0.82 0.00 0.00 -0.01
H 3.79 -1.11 -0.63 -0.02 0.00 -0.01
H 1.77 1.04 -3.71 0.00 0.00 -0.01
H -0.26 1.17 -2.30 -0.01 0.00 -0.01
H -0.22 -1.34 1.60 0.00 0.00 0.00

## O=C(Cc1ccco1)OCCCO

25
positions, forces
O 1.69 -1.39 0.31 0.00 -0.03 0.02
C 1.00 -1.11 -0.63 -0.03 0.08 -0.05
C -0.20 -1.93 -1.07 -0.48 3.37 -1.12
C -1.43 -1.38 -0.44 -0.03 0.08 -0.02
C -2.12 -1.71 0.68 0.00 -0.01 0.00
C -3.18 -0.76 0.80 0.01 0.00 -0.01
C -3.05 0.08 -0.26 0.00 -0.02 0.02
O -1.98 -0.29 -1.03 0.00 0.00 0.00
O 1.14 -0.02 -1.39 0.02 0.03 0.00
C 2.14 0.94 -0.98 0.01 0.01 0.00
C 1.51 2.02 -0.12 -0.01 -0.02 -0.02
C 0.97 1.52 1.21 0.00 -0.02 -0.01
O 1.97 0.92 2.00 -0.01 0.00 0.00
H -0.29 -1.90 -2.15 -0.01 0.05 0.00
H -0.05 -2.87 -0.76 0.53 -3.56 1.17
H -1.89 -2.53 1.35 0.00 0.01 0.00
H -3.93 -0.70 1.56 0.00 0.00 0.00
H -3.60 0.93 -0.60 -0.01 0.01 0.00
H 2.52 1.35 -1.91 -0.01 -0.01 0.01
H 2.94 0.42 -0.46 -0.01 0.00 -0.01
H 0.71 2.50 -0.68 0.00 0.00 0.00
H 2.28 2.77 0.07 0.01 0.01 0.00
H 0.58 2.36 1.77 0.00 0.01 0.01
H 0.14 0.82 1.04 0.01 0.01 0.00
H 2.11 0.03 1.66 0.00 0.01 0.00

## C/N=C(/CN)CF

16
positions, forces
C -1.45 0.23 -1.56 -0.01 0.01 -0.01
N -0.97 -0.33 -0.31 0.02 -0.02 0.03
C 0.19 0.02 0.10 -0.06 -0.02 0.01
C 0.74 -0.53 1.39 0.05 0.06 0.12
N -0.15 -1.42 2.12 2.09 5.83 4.54
C 1.06 0.99 -0.67 0.04 -0.01 0.00
F 2.26 1.19 -0.01 -0.01 0.00 -0.01
H -0.79 0.01 -2.39 -0.01 0.00 0.01
H -1.56 1.32 -1.50 0.00 0.00 0.00
H -2.43 -0.19 -1.78 0.01 0.00 0.00
H 1.01 0.30 2.04 0.03 0.00 -0.02
H 1.67 -1.05 1.17 -0.01 0.01 0.01
H -0.40 -2.08 1.57 -2.20 -5.97 -4.80
H -1.00 -0.93 2.34 0.06 0.09 0.12
H 0.56 1.95 -0.76 -0.01 0.02 0.00
H 1.28 0.61 -1.66 0.00 0.00 0.00